**Electron affinities of radicals, calculated (gas phase, 298.15 K, ±0.6 kcal/mol)**

radical: anion; electron affinity (kcal/mol)
- NS(=O)(=O)[C](O)C1CC2COCC2C1: NS(=O)(=O)[C-](O)C1CC2COCC2C1; 35.7
- NS(=O)(=O)[C](O)Oc1nonc1C=NO: NS(=O)(=O)[C-](O)Oc1nonc1C=NO; 51.5
- NS(=O)(=O)C(O)(O)c1nc(S)nc(CC[S])n1: NS(=O)(=O)C(O)(O)c1nc(S)nc(CC[S-])n1; 71.3
- NS(=O)(=O)C(O)Oc1nonc1C=N[O]: NS(=O)(=O)C(O)Oc1nonc1C=N[O-]; 77.6
- NS(=O)(=O)C([O])C1CC2COCC2C1: NS(=O)(=O)C([O-])C1CC2COCC2C1; 80.1
- [NH]S(=O)(=O)C(O)C1CC2COCC2C1: [NH-]S(=O)(=O)C(O)C1CC2COCC2C1; 86.0
- NS(=O)(=O)C(O)(O)c1nc([S])nc(CCS)n1: NS(=O)(=O)C(O)(O)c1nc([S-])nc(CCS)n1; 89.5
- [NH]S(=O)(=O)C(O)(O)c1nc(S)nc(CCS)n1: [NH-]S(=O)(=O)C(O)(O)c1nc(S)nc(CCS)n1; 95.9
- [NH]S(=O)(=O)C(O)Oc1nonc1C=NO: [NH-]S(=O)(=O)C(O)Oc1nonc1C=NO; 99.4